Geometry, computed (gas phase, Å, at the energy minimum)

**C[Si](C)(C)[C@@H]1CCOc2ncc(NCc3ncno3)cc21, C14H20N4O2Si**

41
C14H20N4O2Si
H 4.735 -0.422 -0.326
H -2.685 3.485 0.541
C 2.685 0.430 3.021
H 1.124 2.220 -0.344
N -0.099 -3.393 -0.432
H -3.683 2.042 0.377
O 3.030 1.443 1.198
C 0.836 -0.833 -0.889
H -4.084 -2.304 -1.390
H -3.074 2.865 -1.060
C 1.197 -3.121 -0.368
H 1.185 0.175 -1.066
H -2.808 -1.899 -2.556
H -0.077 0.264 1.768
N 2.666 1.638 2.540
H -3.693 0.156 -1.393
H -3.214 -0.560 0.141
C 0.140 2.619 -0.587
C 1.734 -1.859 -0.618
C -2.825 2.571 -0.038
C 3.224 0.131 1.048
C 3.647 -0.377 -0.300
C -3.081 -1.898 -1.496
H -1.795 0.381 2.141
H 2.440 0.241 4.052
Si -1.267 1.537 0.009
H -0.736 1.768 2.414
N 3.130 -1.686 -0.613
O -2.236 -2.800 -0.793
C -1.542 0.034 -1.125
N 3.029 -0.555 2.128
H 1.852 -3.948 -0.116
C -0.936 -2.408 -0.722
H 0.088 2.779 -1.665
H 3.580 -2.401 -0.062
C -0.940 0.931 1.744
C -0.537 -1.079 -0.923
H -1.456 0.391 -2.158
H 3.345 0.347 -1.056
H 0.070 3.597 -0.106
C -2.965 -0.504 -0.922

Rotational constants (GHz): 0.388, 0.256, 0.180

**C[Si](C)(C)[C@@H]1CCS[C@@H](/C=C/c2cccc3nn[nH]c23)O1, C15H21N3OSSi**

42
C15H21N3OSSi
N 3.476 -0.985 1.954
C 1.222 2.032 -0.501
C -0.408 -3.261 -0.261
H -2.478 -2.107 2.054
H 0.141 -2.971 0.638
C -2.770 0.464 -0.481
H -0.557 -4.340 -0.213
N 4.303 -0.134 2.458
S -1.461 2.219 -2.160
H 1.906 -0.854 0.664
C 4.038 3.453 1.604
H 0.659 2.947 -0.650
C -3.021 -2.928 -1.847
H -2.469 -2.749 -2.769
C 4.592 2.353 2.225
C 2.938 3.326 0.731
H -3.237 -3.995 -1.778
H -1.624 2.146 0.242
H 0.054 0.741 -3.144
C -0.315 0.811 -2.120
H -3.983 -2.066 1.133
H 1.427 0.024 -1.111
C 2.354 2.106 0.420
Si -2.033 -2.348 -0.379
H -3.500 0.259 -1.267
H 2.531 4.218 0.272
H -3.169 -3.599 1.427
C -1.609 -0.515 -0.595
H 5.428 2.433 2.903
O -0.973 -0.420 -1.883
N 2.638 -0.334 1.112
H -3.130 2.607 -0.557
C 4.005 1.111 1.951
H -3.260 0.318 0.485
C 0.849 0.941 -1.178
H 0.215 -3.048 -1.130
H 4.446 4.436 1.788
C -2.297 1.907 -0.583
C 2.923 0.995 1.074
H -0.873 -0.251 0.184
C -3.005 -2.544 1.204
H -3.972 -2.399 -1.918

Rotational constants (GHz): 0.399, 0.161, 0.126